Bond dissociation enthalpies (computed, gas phase, 298.15 K, ±0.019 eV):

OCCSCc1ccccc1

bond	radicals formed	bond dissociation enthalpy (eV)
C-O	hydroxyl radical, [OH] + [CH2]CSCc1ccccc1	4.110
C-C	[CH2]O + [CH2]SCc1ccccc1	3.541
C-S	[CH2]CO + [S]Cc1ccccc1	3.356
C-S	OCC[S] + benzyl radical, [CH2]c1ccccc1	2.729
C-C	[CH2]SCCO + phenyl radical, [c]1ccccc1	4.186
O-H	[O]CCSCc1ccccc1 + hydrogen atom, [H]	4.606
C-H	O[CH]CSCc1ccccc1 + hydrogen atom, [H]	4.043
C-H	OC[CH]SCc1ccccc1 + hydrogen atom, [H]	4.121
C-H	OCCS[CH]c1ccccc1 + hydrogen atom, [H]	3.657
C-H	OCCSCc1[c]cccc1 + hydrogen atom, [H]	4.912
C-H	OCCSCc1c[c]ccc1 + hydrogen atom, [H]	4.886
C-H	OCCSCc1cc[c]cc1 + hydrogen atom, [H]	4.900

OCSCC1CC1

bond	radicals formed	bond dissociation enthalpy (eV)
C-O	hydroxyl radical, [OH] + [CH2]SCC1CC1	3.855
C-S	[CH2]O + [S]CC1CC1	3.158
C-S	OC[S] + [CH2]C1CC1	3.138
C-C	[CH2]SCO + [CH]1CC1	4.028
O-H	[O]CSCC1CC1 + hydrogen atom, [H]	4.533
C-H	O[CH]SCC1CC1 + hydrogen atom, [H]	4.022
C-H	OCS[CH]C1CC1 + hydrogen atom, [H]	4.044
C-H	OCSC[C]1CC1 + hydrogen atom, [H]	4.655
C-H	OCSCC1[CH]C1 + hydrogen atom, [H]	4.717

OCSCF

bond	radicals formed	bond dissociation enthalpy (eV)
C-O	hydroxyl radical, [OH] + [CH2]SCF	3.880
C-S	[CH2]O + FC[S]	3.134
C-S	OC[S] + [CH2]F	3.284
C-F	[CH2]SCO + fluorine atom, [F]	4.575
O-H	[O]CSCF + hydrogen atom, [H]	4.569
C-H	O[CH]SCF + hydrogen atom, [H]	3.980
C-H	OCS[CH]F + hydrogen atom, [H]	4.181